Computed enthalpies of isomers (isolated molecules, 298.15 K):

C11H9F3N2 (±3 kJ/mol)

isomer	relative enthalpy (kJ/mol)
C/N=C(\Cc1ccc(C#N)cc1)C(F)(F)F	108
C/N=C(\C#N)Cc1ccc(C(F)(F)F)cc1	100
FC(F)(F)c1nc2ccc(C3CC3)cc2[nH]1	79
FC(F)(F)c1cc(Cc2ccccc2)n[nH]1	71
FC(F)(F)c1cc(Cc2ccccc2)[nH]n1	64
Cc1ccc(-c2cc(C(F)(F)F)[nH]n2)cc1	54
FC(F)(F)c1ccc2nc(C3CC3)[nH]c2c1	44
FC(F)(F)c1nc(Cc2ccccc2)c[nH]1	25
NCc1ccc2ccc(C(F)(F)F)nc2c1	12
Nc1ccc(-c2ccc(C(F)(F)F)[nH]2)cc1	9
FC(F)(F)c1c[nH]c(Cc2ccccc2)n1	4
NCc1ccc2ccc(C(F)(F)F)cc2n1	0

C9H18SSi (±2 kJ/mol)

isomer	relative enthalpy (kJ/mol)
C=C[C@H](S/C=C/[SiH3])C(C)(C)C	191
CS/C(=C/[Si](C)(C)C)C1CC1	100
C=C[C@H](S/C=C\C)[Si](C)(C)C	73
C=C[C@H](C)S/C=C/[Si](C)(C)C	72
CS[C@H]1CCC=C1[Si](C)(C)C	2
C[Si](C)(C)[C@H]1CCC=C[C@H]1S	0

C11H18BClN5O5P (±1.4 kJ/mol)

isomer	relative enthalpy (kJ/mol)
C[P@](CCN)c1ccc(N(CB(O)O)[C@H](Cl)C(N)=O)c([N+](=O)[O-])n1	6
C[P@](CCN)c1ccc(N(CB(O)O)[C@@H](Cl)C(N)=O)c([N+](=O)[O-])n1	0

C8H15NO3 (±0.9 kJ/mol)

isomer	relative enthalpy (kJ/mol)
CN(C)[C@H]1CCC[C@H]1C(=O)OO	2
CN(C)[C@H]1CCC[C@@H]1C(=O)OO	0

C9H17NO2Si (±1 kJ/mol)

isomer	relative enthalpy (kJ/mol)
C[Si](C)(C)[C@H]1CC[C@H](C(N)=O)C1=O	3
C[Si](C)(C)[C@H]1CC[C@@H](C(N)=O)C1=O	0

C8H11N3O2 (±2 kJ/mol)

isomer	relative enthalpy (kJ/mol)
COc1cnc(CN)c(/C=N/O)c1	9
COc1cc([C@H](C)CC=O)nnn1	3
CC(=O)[C@H]1C[C@H](C#N)N[C@@H]1/C=N/O	0